## Calculated reaction thermochemistry (isolated molecules, 298.15 K, ±0.04 eV)

reaction	ΔH (eV)	ΔG (eV)
c1ccc(C2OCOO2)cc1 + O[N+](=O)[O-] = O=[N+]([O-])c1ccc(C2OCOO2)cc1 + O	-1.284	-1.227
c1ccc(C2OCOO2)cc1 + ClCl = ClC1OOC(c2ccccc2)O1 + Cl	-1.453	-1.416
c1ccc(C2OCOO2)cc1 + ClCl = Clc1ccccc1C1OCOO1 + Cl	-1.219	-1.190
c1ccc(C2OCOO2)cc1 + O[N+](=O)[O-] = O=[N+]([O-])c1ccccc1C1OCOO1 + O	-1.158	-1.070
CCc1ccc(C2CC2)c(C(C)=O)c1 + O[N+](=O)[O-] = CCc1cc(C(C)=O)c(C2CC2)c([N+](=O)[O-])c1 + O	-1.178	-1.124
CCc1ccc(C2CC2)c(C(C)=O)c1 + C = CC=O + CCc1ccc(C2CC2)c(C)c1	0.327	0.212
CCc1ccc(C2CC2)c(C(C)=O)c1 + ClCl = CCc1ccc(C2CC2)c(C(C)=O)c1Cl + Cl	-1.229	-1.211
CCc1ccc(C2CC2)c(C(C)=O)c1 + ClCl = CC(=O)c1cc(CCCl)ccc1C1CC1 + Cl	-1.246	-1.200
O=C(O)c1nc2ccc(-c3ccccc3)cc2[nH]1 + O[N+](=O)[O-] = O=C(O)c1nc2ccc(-c3ccccc3[N+](=O)[O-])cc2[nH]1 + O	-1.122	-1.052
O=C(O)c1nc2ccc(-c3ccccc3)cc2[nH]1 + CO = COC(=O)c1nc2ccc(-c3ccccc3)cc2[nH]1 + O	-0.124	-0.078
O=C(O)c1nc2ccc(-c3ccccc3)cc2[nH]1 = c1ccc(-c2ccc3nc[nH]c3c2)cc1 + O=C=O	-0.107	-0.588
O=C(O)c1nc2ccc(-c3ccccc3)cc2[nH]1 + O[N+](=O)[O-] = O=C(O)c1nc2ccc(-c3cccc([N+](=O)[O-])c3)cc2[nH]1 + O	-1.307	-1.234
O=Cc1ccc2cccc(Cl)c2c1 + ClCl = O=Cc1ccc2cc(Cl)cc(Cl)c2c1 + Cl	-1.235	-1.214
O=Cc1ccc2cccc(Cl)c2c1 + C#N = N#CC(O)c1ccc2cccc(Cl)c2c1	-0.340	0.130
O=Cc1ccc2cccc(Cl)c2c1 + ClCl = O=Cc1cc2c(Cl)cccc2cc1Cl + Cl	-1.127	-1.109
O=Cc1ccc2cccc(Cl)c2c1 + O[N+](=O)[O-] = O=Cc1ccc2ccc([N+](=O)[O-])c(Cl)c2c1 + O	-0.974	-0.914